**Tautomeric equilibria, computed (gas phase, 298.15 K, ±1.4 kJ/mol)**

| tautomer A | tautomer B | ΔH (A to B) (kJ/mol) | ΔG (A to B) (kJ/mol) |
| --- | --- | --- | --- |
| Cc1c[nH]c(F)n1 | Cc1cnc(F)[nH]1 | 3 | 3 |
| Cc1c[nH]c(N)n1 | Cc1cnc(N)[nH]1 | 3 | 3 |
| Cc1c[nH]c(N)n1 | Cc1c[nH]c(=N)[nH]1 | 42 | 39 |
| Cc1c[nH]c(S(C)(=O)=O)n1 | Cc1cnc(S(C)(=O)=O)[nH]1 | 1 | 1 |